## Computed proton affinities (isolated molecules, 298.15 K, ±0.5 kcal/mol)

### NC(=O)C(O)C(O)CC(F)F

ion formed: atom | proton affinity (kcal/mol)
NC(=[OH+])C(O)C(O)CC(F)F: O | 210.5

### NC(=O)C(O)C(O)CCCO

NC(=[OH+])C(O)C(O)CCCO: O | 224.4
NC(=O)C(O)C([OH2+])CCCO: O | 213.3

### NC(=O)CC(O)C(O)Cc1ccccc1

NC(=[OH+])CC(O)C(O)Cc1ccccc1: O | 221.2